Molecules relaxed and distorted: computed positions (pm); atoms in the order of the SMILES, hydrogens last

N#CC[C@H](O)/C=C\C(=O)CF

633 zJ higher:
atom x y z
N1 115.5 -137.6 -362.5
C2 119.7 -53.6 -294.3
C3 142.2 62.2 -222.8
C4 33.7 86.5 -101.1
O5 44.1 203.1 -45.5
C6 85.0 -21.3 0.9
C7 13.9 -75.5 108.6
C8 -112.8 -8.5 139.9
O9 -150.3 102.4 95.3
C10 -200.2 -96.3 258.9
F11 -143.1 -201.9 274.9
H12 236.2 86.2 -195.8
H13 107.6 156.5 -295.3
H14 -60.8 53.3 -120.8
H15 -1.8 204.2 27.3
H16 165.3 -78.5 -25.6
H17 38.5 -170.3 156.9
H18 -290.8 -112.4 203.6
H19 -194.1 -26.9 334.5

Relaxed:
atom x y z
N1 123.3 -154.0 -348.4
C2 127.4 -51.4 -295.5
C3 130.7 76.2 -224.3
C4 42.3 73.9 -100.1
O5 54.5 202.7 -43.6
C6 85.2 -34.5 -4.0
C7 19.8 -71.3 107.4
C8 -106.4 -9.9 151.2
O9 -149.2 96.6 109.9
C10 -190.7 -82.6 254.1
F11 -132.4 -199.9 296.6
H12 233.3 98.3 -194.9
H13 96.9 155.7 -290.4
H14 -61.3 55.1 -130.2
H15 -15.5 207.9 22.7
H16 176.6 -87.7 -27.9
H17 58.1 -152.1 167.8
H18 -287.5 -105.3 209.4
H19 -205.2 -17.2 339.9

C=C[C@H](OC/C=C/CCl)C(=O)O

Relaxed:
atom x y z
C1 -280.4 -212.7 141.0
C2 -152.7 -179.2 157.4
C3 -74.8 -100.5 56.6
O4 47.0 -167.5 34.6
C5 113.7 -125.9 -83.9
C6 167.3 13.5 -73.9
C7 128.7 113.0 -153.7
C8 181.2 251.4 -140.7
Cl9 48.1 365.7 -100.0
C10 -52.9 40.2 112.3
O11 32.7 71.0 190.6
O12 -145.6 125.1 65.1
H13 -333.9 -267.9 216.8
H14 -334.5 -185.5 51.4
H15 -98.0 -205.8 247.0
H16 -131.8 -91.5 -36.4
H17 194.6 -197.5 -96.9
H18 46.0 -133.9 -169.6
H19 237.7 32.4 6.3
H20 54.8 95.7 -231.2
H21 254.3 259.1 -60.9
H22 223.6 288.5 -233.6
H23 -125.1 212.2 101.5

863 zJ higher:
atom x y z
C1 -288.2 -210.7 141.6
C2 -143.6 -179.3 158.7
C3 -66.9 -102.5 49.6
O4 57.8 -157.8 35.2
C5 115.2 -132.8 -84.0
C6 170.7 7.3 -74.0
C7 123.6 102.4 -159.8
C8 180.8 249.0 -134.9
Cl9 47.6 370.3 -96.5
C10 -47.1 47.8 100.9
O11 30.6 76.3 195.5
O12 -164.1 122.3 68.0
H13 -333.3 -254.0 208.9
H14 -341.1 -179.2 56.6
H15 -83.4 -212.6 234.6
H16 -131.8 -95.3 -23.7
H17 196.0 -195.0 -91.1
H18 34.8 -131.9 -157.2
H19 231.7 32.6 12.8
H20 67.4 105.4 -223.0
H21 264.6 259.6 -69.9
H22 226.6 281.9 -221.5
H23 -114.2 206.9 111.8